Computed conformers (isolated molecules, atoms numbered as in the SMILES, hydrogens last, machine-learned potential, ±0.1 kcal/mol)

C/C=C/C=N/CCO

conformer	shape	ΔE (kcal/mol)
1	C2-C3-C4-N5 180°; C4-N5-C6-C7 131°; N5-C6-C7-O8 58°; C6-C7-O8-H19 -45°; hydrogen bond O8-H···N5 2.29 Å	0.00
2	C2-C3-C4-N5 180°; C4-N5-C6-C7 -111°; N5-C6-C7-O8 71°; C6-C7-O8-H19 -167°	2.08
3	C2-C3-C4-N5 -179°; C4-N5-C6-C7 -107°; N5-C6-C7-O8 71°; C6-C7-O8-H19 -163°	2.09
4	C2-C3-C4-N5 -179°; C4-N5-C6-C7 123°; N5-C6-C7-O8 178°; C6-C7-O8-H19 -68°	2.51

C/C=C/C=N/CCl

conformer	shape	ΔE (kcal/mol)
1	C2-C3-C4-N5 180°; C4-N5-C6-Cl7 114°	0.00
2	C2-C3-C4-N5 -180°; C4-N5-C6-Cl7 -180°	2.25
3	C2-C3-C4-N5 3°; C4-N5-C6-Cl7 113°	2.54
4	C2-C3-C4-N5 -1°; C4-N5-C6-Cl7 -180°	4.93